Bonds broken and formed (computed, gas phase, 298.15 K, bond dissociation enthalpies in kcal/mol, machine-learned potential, ±0.5 kcal/mol)

CC(=O)Oc1ccc2cccc(C3CC3)c2c1 + O (water) → Oc1ccc2cccc(C3CC3)c2c1 + CC(=O)O (acetic acid): ΔH -2.3 kcal/mol
  broken: C-O in CC(=O)Oc1ccc2cccc(C3CC3)c2c1 100.2, O-H in O (water) 118.6
  formed: C-O in Oc1ccc2cccc(C3CC3)c2c1 111.8, O-H in CC(=O)O (acetic acid) 109.3

C#CN1CCC(CC)CC1 + CCl (chloromethane) → C#CC (propyne) + CCC1CCN(Cl)CC1: ΔH 13.2 kcal/mol
  broken: C-N in C#CN1CCC(CC)CC1 115.4, C-Cl in CCl (chloromethane) 83.6
  formed: C-C in C#CC (propyne) 126.2, N-Cl in CCC1CCN(Cl)CC1 59.6

CC(O)C(O)C(C)(C)C + ClCl (chlorine) → CC(O)C(O)Cl + CC(C)(C)Cl: ΔH -32.1 kcal/mol
  broken: C-C in CC(O)C(O)C(C)(C)C 81.9, Cl-Cl in ClCl (chlorine) 57.8
  formed: C-Cl in CC(O)C(O)Cl 86.4, C-Cl in CC(C)(C)Cl 85.4

CC(=O)CCN(C)C=O + [H][H] (hydrogen) → CC=O (acetaldehyde) + CCN(C)C=O: ΔH -1.3 kcal/mol
  broken: C-C in CC(=O)CCN(C)C=O 85.7, H-H in [H][H] (hydrogen) 104.1
  formed: C-H in CC=O (acetaldehyde) 89.1, C-H in CCN(C)C=O 102.0

C#CC1CC(=O)N(C)C1 + BrBr (bromine) → C#CC1CC(=O)N(Br)C1 + CBr (bromomethane): ΔH 15.6 kcal/mol
  broken: N-C in C#CC1CC(=O)N(C)C1 94.1, Br-Br in BrBr (bromine) 46.0
  formed: N-Br in C#CC1CC(=O)N(Br)C1 54.3, C-Br in CBr (bromomethane) 70.2